# Computed proton affinities (gas phase, 298.15 K, from a machine-learned potential, ±2 kJ/mol)

## C=CCOC(=O)C(N)C(C)(C)C

| ion formed | atom | proton affinity (kJ/mol) |
| --- | --- | --- |
| C=CCOC(=O)C([NH3+])C(C)(C)C | N | 935.4 |

## C=CCOC(=O)C(N)C(C)=O

| ion formed | atom | proton affinity (kJ/mol) |
| --- | --- | --- |
| C=CCOC(=O)C([NH3+])C(C)=O | N | 931.8 |

## C=CCOC(=O)C(N)C(C)C

| ion formed | atom | proton affinity (kJ/mol) |
| --- | --- | --- |
| C=CCOC(=O)C([NH3+])C(C)C | N | 935.2 |
| C=CCOC(=[OH+])C(N)C(C)C | O | 899.7 |

## C=CCOC(=O)C(N)C(F)(F)F

| ion formed | atom | proton affinity (kJ/mol) |
| --- | --- | --- |
| C=CCOC(=O)C([NH3+])C(F)(F)F | N | 871.2 |
| C=CCOC(=[OH+])C(N)C(F)(F)F | O | 844.8 |

## C=CCOC(=O)C(N)C(N)=O

| ion formed | atom | proton affinity (kJ/mol) |
| --- | --- | --- |
| C=CCOC(=O)C([NH3+])C(N)=O | N | 937.1 |
| C=CCOC(=O)C(N)C(N)=[OH+] | O | 917.5 |

## C=CCOC(=O)C(N)C=O

| ion formed | atom | proton affinity (kJ/mol) |
| --- | --- | --- |
| C=CCOC(=O)C([NH3+])C=O | N | 910.7 |
| C=CCOC(=[OH+])C(N)C=O | O | 866.3 |

## C=CCOC(=O)C(N)CC

| ion formed | atom | proton affinity (kJ/mol) |
| --- | --- | --- |
| C=CCOC(=O)C([NH3+])CC | N | 930.1 |
| C=CCOC(=[OH+])C(N)CC | O | 896.5 |

## C=CCOC(=O)C(N)CN

| ion formed | atom | proton affinity (kJ/mol) |
| --- | --- | --- |
| C=CCOC(=O)C(N)C[NH3+] | N | 963.9 |
| C=CCOC(=O)C([NH3+])CN | N | 955.8 |

## C=CCOC(=O)C(N)NC(C)=O

| ion formed | atom | proton affinity (kJ/mol) |
| --- | --- | --- |
| C=CCOC(=O)C([NH3+])NC(C)=O | N | 936.7 |
| C=CCOC(=O)C(N)NC(C)=[OH+] | O | 936.0 |

## C=CCOC(=O)C(N)O

| ion formed | atom | proton affinity (kJ/mol) |
| --- | --- | --- |
| C=CCOC(=O)C([NH3+])O | N | 894.1 |
| C=CCOC(=[OH+])C(N)O | O | 856.8 |

## C=CCOC(=O)C(N)S(C)(=O)=O

| ion formed | atom | proton affinity (kJ/mol) |
| --- | --- | --- |
| C=CCOC(=O)C([NH3+])S(C)(=O)=O | N | 883.3 |
| C=CCOC(=[OH+])C(N)S(C)(=O)=O | O | 845.2 |
| C=CCOC(=O)C(N)S(C)(=O)=[OH+] | O | 837.4 |

## CC(=O)C(N)C(=O)OCC(=O)O

| ion formed | atom | proton affinity (kJ/mol) |
| --- | --- | --- |
| CC(=O)C([NH3+])C(=O)OCC(=O)O | N | 929.8 |